Calculated reaction enthalpies from bond strengths (gas phase, 298.15 K, bond dissociation enthalpies in kJ/mol, ±2 kJ/mol)

ON=CC1CCC1 + ClCl → ON=CC1CC(Cl)C1 + Cl; broken C-H in ON=CC1CCC1 420, Cl-Cl in ClCl 242; formed C-Cl in ON=CC1CC(Cl)C1 359, H-Cl in Cl 431; ΔH 662 - 790 = -128 kJ/mol